Conformers (calculated, isolated molecules, atoms numbered as in the SMILES, hydrogens last, from a machine-learned potential, ±0.1 kcal/mol)

**C=C[C@@]12Cc3cnccc3[C@]1(/C=N/O)C[C@@H](C#CSC)C2**

| conformer | shape | energy above the lowest (kcal/mol) |
| --- | --- | --- |
| 1 | C1-C2-C3-C4 125°; C10-C11-C12-N13 -125°; C12-N13-O14-H31 179° | 0.00 |
| 2 | C1-C2-C3-C4 126°; C10-C11-C12-N13 -127°; C12-N13-O14-H31 179° | 0.01 |
| 3 | C1-C2-C3-C4 -7°; C10-C11-C12-N13 -126°; C12-N13-O14-H31 -180° | 0.05 |
| 4 | C1-C2-C3-C4 145°; C10-C11-C12-N13 -123°; C12-N13-O14-H31 179° | 0.14 |
| 5 | C1-C2-C3-C4 119°; C10-C11-C12-N13 2°; C12-N13-O14-H31 -180° | 0.25 |

**C=C[C@@]12Cc3nc(CO)ccc3[C@@H]1CC[C@@H](OC)C2**

| conformer | shape | energy above the lowest (kcal/mol) |
| --- | --- | --- |
| 1 | C1-C2-C3-C4 15°; N6-C7-C8-O9 -9°; C7-C8-O9-H27 9°; C15-C16-O17-C18 -170°; C2 on C3 axial; C4 on C3 equatorial; C12 on C13 axial; O17 on C16 axial; hydrogen bond O9-H···N6 1.98 Å | 0.00 |
| 2 | C1-C2-C3-C4 15°; N6-C7-C8-O9 165°; C7-C8-O9-H27 -69°; C15-C16-O17-C18 -171°; C2 on C3 axial; C4 on C3 equatorial; C12 on C13 axial; O17 on C16 axial | 2.06 |
| 3 | C1-C2-C3-C4 14°; N6-C7-C8-O9 180°; C7-C8-O9-H27 179°; C15-C16-O17-C18 -172°; C2 on C3 axial; C4 on C3 equatorial; C12 on C13 axial; O17 on C16 axial | 2.23 |
| 4 | C1-C2-C3-C4 -4°; N6-C7-C8-O9 1°; C7-C8-O9-H27 -1°; C15-C16-O17-C18 -163°; hydrogen bond O9-H···N6 1.97 Å | 3.75 |
| 5 | C1-C2-C3-C4 -8°; N6-C7-C8-O9 -3°; C7-C8-O9-H27 3°; C15-C16-O17-C18 -80°; hydrogen bond O9-H···N6 1.97 Å | 4.04 |